**Computed isomers (isolated molecules, 298.15 K)**

C12H14FP (±0.2 kcal/mol):

isomer,relative enthalpy (kcal/mol)
C=C(/C=C/c1ccc(F)cc1)P(C)C,0.0
C=C(/C=C\c1ccc(F)cc1)P(C)C,4.4

C9H10O3 (±0.5 kcal/mol):

isomer,relative enthalpy (kcal/mol)
CCOc1cccc(C(=O)O)c1,0.0
COc1cccc(OC(C)=O)c1,14.1
C=C(C)c1ccc(CC(=O)O)o1,16.4
CC#CC(=O)CCC(=O)C(C)=O,53.5
C#CC/C=C/C(=O)OCC(C)=O,59.1

C7H9BO2 (±0.2 kcal/mol):

isomer,relative enthalpy (kcal/mol)
C=C(C#CC)/C=C/B(O)O,0.0
C=C(C#CC)/C=C\B(O)O,3.1

C18H17ClN2O2 (±0.3 kcal/mol):

isomer,relative enthalpy (kcal/mol)
Cc1cc(C(=O)N[C@@H]2CCN[C@@H]2C#Cc2ccoc2)ccc1Cl,0.0
Cc1cc(C(=O)N[C@@H]2CCN[C@H]2C#Cc2ccoc2)ccc1Cl,1.3